Computed proton affinities of C=CC(OC(=O)CCCO)N(C)C (gas phase, 298.15 K, from a machine-learned potential, ±2 kJ/mol):

ion formed: atom | proton affinity (kJ/mol)
- C=CC(OC(=O)CCCO)[NH+](C)C: N | 982